Calculated interaction energies of O=C/C=C/CO and Fc1ccccc1, C···C (gas phase, molecules kept rigid in the shapes that they have in contact, zero with the same shapes far apart, ±0.1 kcal/mol)

distance (Å): interaction energy (kcal/mol)
3.13: -2.3
3.33: -4.3
3.53: -4.8
3.73: -4.5
3.93: -4.0
4.23: -3.1
4.53: -2.4
5.03: -1.5
5.53: -1.0
6.53: -0.5
7.53: -0.2
9.53: -0.1